Electron affinities of radicals, calculated (isolated molecules, 298.15 K, ±1.9 kJ/mol)

radical: anion; electron affinity (kJ/mol)
N#C[C]1CCCC(N)O1: N#C[C-]1CCCC(N)O1; 118
CC(=O)NCC(C)[NH]: CC(=O)NCC(C)[NH-]; 148
[CH2]C(=O)NCC(C)N: [CH2-]C(=O)NCC(C)N; 158
NCC1C[C](F)C(=O)O1: NCC1C[C-](F)C(=O)O1; 172
CSC=C[CH]C#N: CSC=C[CH-]C#N; 180
O=C1[CH]CC1CF: O=C1[CH-]CC1CF; 204
O=C1CC[C]1CF: O=C1CC[C-]1CF; 212
[CH2]C(=O)c1ccns1: [CH2-]C(=O)c1ccns1; 239
[CH2]S(=O)(=O)c1nccs1: [CH2-]S(=O)(=O)c1nccs1; 251
CC(=O)[N]CC(C)N: CC(=O)[N-]CC(C)N; 269
[C]#CC(C)CCOC: [C-]#CC(C)CCOC; 286